(LiCl)3 clusters (from a machine-learned potential, ±0.05 eV), computed

| isomer | shape | neighbours per atom | relative energy (eV) |
| --- | --- | --- | --- |
| A | flat | 2.0 | 0.0 |
| B | compact | 2.7 | 0.4 |
| C | flat | 2.0 | 1.1 |
| D | straight | 1.7 | 1.9 |

Isomer A (Å):
6
Li3Cl3
Cl      1.404     -1.037      0.779
Li     -0.162     -2.345      1.541
Li     -2.716     -1.365     -0.334
Cl     -1.764      0.194     -1.513
Li      0.245      0.075     -0.688
Cl     -2.272     -2.791      1.249

Neighbours:
Cl: 3 with 2 Li
Li: 3 with 2 Cl

Isomer B (Å):
Cl 1.213 0.171 -1.061
Li 1.751 -0.525 0.920
Li -0.480 -1.535 -0.766
Cl -2.333 -0.420 -1.136
Li -0.892 0.611 0.160
Cl -0.187 -1.153 1.661

Neighbours:
Cl: 2 with 3 Li, 1 with 2 Li
Li: 2 with 3 Cl, 1 with 2 Cl

Isomer C (Å):
Cl (5.20, 1.78, 1.78); Li (3.65, 0.89, 0.55); Cl (1.74, 1.22, 1.69); Li (3.38, 2.14, 2.93); Cl (-2.49, 1.26, 2.59); Li (-0.54, 1.12, 1.97)

Neighbours:
Cl: 1 with 2 Li, 1 with 3 Li, 1 with 1 Li
Li: 3 with 2 Cl